# Heats of reaction, calculated (isolated molecules, 298.15 K, ±0.8 kcal/mol)

reaction                                                                                                               type                                                 heat of reaction (kcal/mol)  ΔG (kcal/mol)
CC(=O)CC(CC(=O)O)c1ccccc1 + C (methane) = CC(=O)CC(C)c1ccccc1 + CC(=O)O (acetic acid)                                  exchange of groups with methane                      2.2                          -0.8
CC(=O)CC(CC(=O)O)c1ccccc1 + O[N+](=O)[O-] (nitric acid) = CC(=O)CC(CC(=O)O)c1ccc([N+](=O)[O-])cc1 + O (water)          nitration of the aromatic ring with nitric acid      -31.0                        -30.0
CC(=O)CC(CC(=O)O)c1ccccc1 + ClCl (chlorine) = O=C(O)CC(CC(=O)CCl)c1ccccc1 + Cl (hydrogen chloride)                     chlorination of a saturated carbon                   -25.1                        -24.0
CC(=O)CC(CC(=O)O)c1ccccc1 + ClCl (chlorine) = CC(=O)CC(CC(=O)O)c1cccc(Cl)c1 + Cl (hydrogen chloride)                   chlorination of the aromatic ring                    -29.5                        -29.4
CC(=O)CC(CC(=O)O)c1ccccc1 + ClCl (chlorine) = CC(=O)CC(c1ccccc1)C(Cl)C(=O)O + Cl (hydrogen chloride)                   chlorination of a saturated carbon                   -26.2                        -25.3
CC(=O)CC(CC(=O)O)c1ccccc1 + O (water) = CC(O)(O)CC(CC(=O)O)c1ccccc1                                                    hydration of the carbonyl group                      -5.1                         6.8
CC(=O)CC(CC(=O)O)c1ccccc1 + C#N (hydrogen cyanide) = CC(O)(C#N)CC(CC(=O)O)c1ccccc1                                     addition of hydrogen cyanide to the carbonyl group   -11.6                        0.2
CC(=O)CC(CC(=O)O)c1ccccc1 + NO (hydroxylamine) = CC(CC(CC(=O)O)c1ccccc1)=NO + O (water)                                oxime formation                                      -10.3                        -9.2
COCC(C)=CC(C)C + ClCl (chlorine) = COCC(C)=CC(C)(C)Cl + Cl (hydrogen chloride)                                         chlorination of a saturated carbon                   -29.9                        -28.8
COCC(C)=CC(C)C + C=CC=C (1,3-butadiene) = COCC1(C)CC=CCC1C(C)C                                                         Diels-Alder reaction with 1,3-butadiene              -34.0                        -16.9
COCC(C)=CC(C)C + Br (hydrogen bromide) = COCC(C)(Br)CC(C)C                                                             addition of hydrogen bromide to the C=C bond         -16.8                        -4.9
COCC(C)=CC(C)C + C (methane) = CC (ethane) + COCC=CC(C)C                                                               exchange of groups with methane                      5.3                          4.5
COCC(C)=CC(C)C + C (methane) = C=C(C)COC + CC(C)C (isobutane)                                                          exchange of groups with methane                      3.4                          2.5
COCC(C)=CC(C)C + O (water) = COCC(C)C(O)C(C)C                                                                          addition of water to the C=C bond                    -10.7                        1.8
COCC(C)=CC(C)C + Cl (hydrogen chloride) = COCC(C)C(Cl)C(C)C                                                            addition of hydrogen chloride to the C=C bond        -15.0                        -3.1
COCC(C)=CC(C)C + Cl (hydrogen chloride) = COCC(C)(Cl)CC(C)C                                                            addition of hydrogen chloride to the C=C bond        -15.0                        -3.2
c1occ(C2CC2)c1C1CC1 + [H][H] (hydrogen) = CCCc1cocc1C1CC1                                                              opening of the three-membered ring with hydrogen     -36.4                        -28.4
c1occ(C2CC2)c1C1CC1 + ClCl (chlorine) = ClC1CC1c1cocc1C1CC1 + Cl (hydrogen chloride)                                   chlorination of a saturated carbon                   -28.8                        -28.2
c1occ(C2CC2)c1C1CC1 + ClCl (chlorine) = ClC1(c2cocc2C2CC2)CC1 + Cl (hydrogen chloride)                                 chlorination of a saturated carbon                   -29.4                        -28.5
c1occ(C2CC2)c1C1CC1 + ClCl (chlorine) = Clc1occ(C2CC2)c1C1CC1 + Cl (hydrogen chloride)                                 chlorination of the aromatic ring                    -27.4                        -26.9
c1occ(C2CC2)c1C1CC1 + [H][H] (hydrogen) = CC(C)c1cocc1C1CC1                                                            opening of the three-membered ring with hydrogen     -37.4                        -29.2
c1occ(C2CC2)c1C1CC1 + O[N+](=O)[O-] (nitric acid) = O=[N+]([O-])c1occ(C2CC2)c1C1CC1 + O (water)                        nitration of the aromatic ring with nitric acid      -25.8                        -24.3
C#Cc1ccc2ccc(S(C)(=O)=O)nc2c1 + C (methane) = C#C (acetylene) + Cc1ccc2ccc(S(C)(=O)=O)nc2c1                            exchange of groups with methane                      6.8                          6.4
C#Cc1ccc2ccc(S(C)(=O)=O)nc2c1 + O[N+](=O)[O-] (nitric acid) = C#Cc1ccc2ccc(S(C)(=O)=O)nc2c1[N+](=O)[O-] + O (water)    nitration of the aromatic ring with nitric acid      -22.1                        -20.9
C#Cc1ccc2ccc(S(C)(=O)=O)nc2c1 + ClCl (chlorine) = C#Cc1cc2nc(S(C)(=O)=O)ccc2cc1Cl + Cl (hydrogen chloride)             chlorination of the aromatic ring                    -27.4                        -26.7
C#Cc1ccc2ccc(S(C)(=O)=O)nc2c1 + ClCl (chlorine) = C#Cc1ccc2ccc(S(=O)(=O)CCl)nc2c1 + Cl (hydrogen chloride)             chlorination of a saturated carbon                   -23.1                        -22.2
C#Cc1ccc2ccc(S(C)(=O)=O)nc2c1 + O[N+](=O)[O-] (nitric acid) = C#Cc1ccc2c([N+](=O)[O-])cc(S(C)(=O)=O)nc2c1 + O (water)  nitration of the aromatic ring with nitric acid      -22.8                        -21.4
C#Cc1ccc2ccc(S(C)(=O)=O)nc2c1 + [H][H] (hydrogen) = C=Cc1ccc2ccc(S(C)(=O)=O)nc2c1                                      hydrogenation of the C#C bond to C=C                 -41.9                        -33.0
C#Cc1ccc2ccc(S(C)(=O)=O)nc2c1 + ClCl (chlorine) = C#Cc1ccc2ccc(S(C)(=O)=O)nc2c1Cl + Cl (hydrogen chloride)             chlorination of the aromatic ring                    -26.5                        -25.8
COC(=O)c1cc(N(C)C)no1 + C (methane) = COC=O (methyl formate) + Cc1cc(N(C)C)no1                                         exchange of groups with methane                      3.2                          0.9
COC(=O)c1cc(N(C)C)no1 + ClCl (chlorine) = COC(=O)c1cc(N(C)CCl)no1 + Cl (hydrogen chloride)                             chlorination of a saturated carbon                   -32.0                        -31.2
COC(=O)c1cc(N(C)C)no1 + ClCl (chlorine) = CN(C)c1cc(C(=O)OCCl)on1 + Cl (hydrogen chloride)                             chlorination of a saturated carbon                   -27.5                        -26.6
COC(=O)c1cc(N(C)C)no1 + O (water) = CN(C)c1cc(C(=O)O)on1 + CO (methanol)                                               hydrolysis of the C(=O)-O bond                       5.4                          4.2
COC(=O)c1cc(N(C)C)no1 + ClCl (chlorine) = COC(=O)c1onc(N(C)C)c1Cl + Cl (hydrogen chloride)                             chlorination of the aromatic ring                    -22.4                        -21.5
COC(=O)c1cc(N(C)C)no1 + O[N+](=O)[O-] (nitric acid) = COC(=O)c1onc(N(C)C)c1[N+](=O)[O-] + O (water)                    nitration of the aromatic ring with nitric acid      -17.1                        -15.9
CSc1ccc2nc(N)[nH]c2c1 + ClCl (chlorine) = CSc1cc2[nH]c(N)nc2cc1Cl + Cl (hydrogen chloride)                             chlorination of the aromatic ring                    -28.3                        -27.5
CSc1ccc2nc(N)[nH]c2c1 + OO (hydrogen peroxide) = CS(=O)c1ccc2nc(N)[nH]c2c1 + O (water)                                 oxidation of the sulfur atom with hydrogen peroxide  -52.8                        -51.0
CSc1ccc2nc(N)[nH]c2c1 + O[N+](=O)[O-] (nitric acid) = CSc1ccc2nc(N)[nH]c2c1[N+](=O)[O-] + O (water)                    nitration of the aromatic ring with nitric acid      -28.7                        -26.6
CSc1ccc2nc(N)[nH]c2c1 + O[N+](=O)[O-] (nitric acid) = CSc1cc2[nH]c(N)nc2cc1[N+](=O)[O-] + O (water)                    nitration of the aromatic ring with nitric acid      -26.9                        -25.2
CSc1ccc2nc(N)[nH]c2c1 + ClCl (chlorine) = Nc1nc2ccc(SCCl)cc2[nH]1 + Cl (hydrogen chloride)                             chlorination of a saturated carbon                   -28.2                        -27.2
CSc1ccc2nc(N)[nH]c2c1 + ClCl (chlorine) = CSc1ccc2nc(N)[nH]c2c1Cl + Cl (hydrogen chloride)                             chlorination of the aromatic ring                    -29.5                        -28.8